# Proton affinities of OCCC=C(O)CS (calculated, isolated molecules, 298.15 K, machine-learned potential, ±0.5 kcal/mol)

| ion formed | atom | proton affinity (kcal/mol) |
| --- | --- | --- |
| OC(=CCC[OH2+])CS | O | 205.9 |
| OCCC=C(O)C[SH2+] | S | 198.2 |